Enthalpies of isomers of C6H10ClNO3 (computed, isolated molecules, 298.15 K, machine-learned potential, ±2 kJ/mol)

{"isomer": "O=C(O)CCC(=O)NCCCl", "enthalpy_above_the_lowest_of_these_kj_per_mol": 0}
{"isomer": "C[C@H](CCl)OC(=O)CC(N)=O", "enthalpy_above_the_lowest_of_these_kj_per_mol": 18}
{"isomer": "C[C@H](CC(N)=O)OC(=O)CCl", "enthalpy_above_the_lowest_of_these_kj_per_mol": 33}
{"isomer": "COC(=O)CC(=O)NCCCl", "enthalpy_above_the_lowest_of_these_kj_per_mol": 51}
{"isomer": "CN(CCC(=O)O)C(=O)CCl", "enthalpy_above_the_lowest_of_these_kj_per_mol": 51}
{"isomer": "CC(=O)OCN(C)C(=O)CCl", "enthalpy_above_the_lowest_of_these_kj_per_mol": 75}
{"isomer": "CN(C)CC(=O)OC(=O)CCl", "enthalpy_above_the_lowest_of_these_kj_per_mol": 144}
{"isomer": "COC/C=N/OC(=O)CCCl", "enthalpy_above_the_lowest_of_these_kj_per_mol": 323}